# Conformers (computed, isolated molecules, atoms numbered as in the SMILES, hydrogens last, ±0.004 eV)

## CC(C)N(C(=O)O)c1ccco1

conformer  shape                                                                      energy above the lowest (eV)
1          C1-C2-N4-C5 115°; C2-N4-C5-O6 -179°; N4-C5-O7-H20 -180°; C2-N4-C8-C9 180°  0.000
2          C1-C2-N4-C5 65°; C2-N4-C5-O6 -180°; N4-C5-O7-H20 -180°; C2-N4-C8-C9 -179°  0.015
3          C1-C2-N4-C5 115°; C2-N4-C5-O6 0°; N4-C5-O7-H20 -180°; C2-N4-C8-C9 -179°    0.022
4          C1-C2-N4-C5 64°; C2-N4-C5-O6 -1°; N4-C5-O7-H20 180°; C2-N4-C8-C9 180°      0.029
5          C1-C2-N4-C5 64°; C2-N4-C5-O6 -1°; N4-C5-O7-H20 180°; C2-N4-C8-C9 0°        0.164

## COC(=O)BCS(C)(=O)=O

conformer  shape                                                                energy above the lowest (eV)
1          C1-O2-C3-O4 0°; O2-C3-B5-C6 94°; C3-B5-C6-S7 166°; B5-C6-S7-C8 -62°  0.000
2          C1-O2-C3-O4 0°; O2-C3-B5-C6 -95°; C3-B5-C6-S7 142°; B5-C6-S7-C8 75°  0.024
3          C1-O2-C3-O4 0°; O2-C3-B5-C6 2°; C3-B5-C6-S7 179°; B5-C6-S7-C8 -180°  0.105